**Geometry and vibrations (calculated, gas phase, Å, at the energy minimum)**

NC(=O)[C@H]1CCCc2ccccc21, C11H13NO

Harmonic vibrations (cm^-1): 37, 72, 93, 175, 195, 249, 303, 328, 339, 388, 439, 460, 486, 508, 559, 590, 618, 654, 716, 735, 760, 777, 834, 844, 889, 897, 903, 969, 973, 1001, 1018, 1056, 1083, 1100, 1106, 1138, 1172, 1175, 1186, 1219, 1234, 1263, 1287, 1313, 1329, 1354, 1365, 1373, 1384, 1394, 1479, 1487, 1495, 1506, 1530, 1617, 1625, 1651, 1754, 3017, 3032, 3041, 3054, 3072, 3092, 3118, 3165, 3168, 3191, 3206, 3601, 3741
Zero-point energy: 6.012 eV
Entropy at 298.15 K (vibrations below 60 cm^-1 counted as 60): 432.3 J/(mol K)
Rotational constants (GHz): 1.329, 0.704, 0.535

26
NC(=O)[C@H]1CCCc2ccccc21
H 1.5354 -1.8607 1.3563
C -0.3413 -0.5490 -2.0815
H -0.8798 -1.2506 -2.7149
H 0.8131 3.0001 1.0308
H 0.5853 -0.2718 -2.5899
H -2.0575 0.4208 -1.2336
C -0.3405 1.7097 -1.0211
O -1.8466 -2.7533 -0.9704
H 2.1320 2.0856 2.9031
C 0.4146 1.0968 0.1344
H -2.4754 -2.1598 1.3534
H -0.9676 2.5226 -0.6516
N -1.6780 -1.6664 0.9967
H 0.7094 -2.0487 -0.9562
H -1.5151 1.1473 -2.7344
C 0.6130 -0.2848 0.2340
C 1.7143 1.4201 2.1610
C 1.3762 -0.7910 1.2919
C 1.9245 0.0467 2.2516
C -0.0002 -1.2411 -0.7618
H 2.5126 -0.3647 3.0596
C 0.9704 1.9314 1.1082
C -1.2588 -1.9612 -0.2574
C -1.1673 0.6990 -1.8041
H 0.3909 2.1674 -1.6944
H -1.1636 -1.0443 1.5903

C[Si](C)(C)/C=C/OCC(F)(F)F, C7H13F3OSi

Harmonic vibrations (cm^-1): 25, 38, 48, 85, 117, 155, 171, 175, 182, 183, 194, 198, 248, 259, 305, 327, 382, 418, 531, 540, 562, 637, 674, 677, 701, 702, 753, 758, 812, 820, 851, 862, 865, 900, 978, 987, 1014, 1174, 1196, 1232, 1255, 1288, 1289, 1296, 1314, 1350, 1389, 1440, 1458, 1460, 1462, 1471, 1472, 1479, 1496, 1648, 3027, 3027, 3028, 3079, 3108, 3109, 3111, 3113, 3114, 3115, 3141, 3155, 3200
Zero-point energy: 5.246 eV
Entropy at 298.15 K (vibrations below 60 cm^-1 counted as 60): 518.6 J/(mol K)
Rotational constants (GHz): 1.560, 0.334, 0.320

25
C[Si](C)(C)/C=C/OCC(F)(F)F
H -2.7516 -0.1016 -1.1453
H 1.3916 0.6892 2.4175
C 0.7617 -1.0318 0.6678
F -1.0833 -0.0792 3.0465
H -2.4983 0.8409 -2.6165
H 0.2979 1.8019 -3.3962
H 2.1196 -0.4926 3.5257
Si -0.3360 0.2706 -1.5545
H 0.0544 0.9269 0.8918
C -2.1540 0.6937 -1.5916
C 0.6295 1.6476 -2.3681
O 1.2346 -1.3220 1.9186
H -0.3501 -1.2381 -3.5032
F -0.1087 -1.4365 4.3988
C 0.0350 -0.2868 3.7415
H 1.6956 1.4191 -2.3885
H 0.5005 2.5898 -1.8334
C -0.0353 -1.3334 -2.4629
C 0.2121 0.0967 0.2120
H -0.5984 -2.1570 -2.0223
H -2.3561 1.6123 -1.0387
H 0.9049 -1.9034 0.0440
C 1.2741 -0.2938 2.8712
F 0.1392 0.6926 4.6494
H 1.0211 -1.6051 -2.4636

C[Si](C)(C)/C=C\OCC(F)(F)F, C7H13F3OSi

Harmonic vibrations (cm^-1): 22, 28, 45, 76, 94, 148, 162, 166, 172, 173, 210, 218, 224, 232, 295, 382, 404, 434, 537, 544, 597, 649, 678, 686, 698, 705, 719, 735, 777, 793, 849, 865, 866, 877, 947, 962, 1021, 1171, 1198, 1202, 1254, 1284, 1287, 1294, 1318, 1356, 1395, 1444, 1456, 1462, 1463, 1468, 1471, 1480, 1491, 1659, 3027, 3029, 3029, 3058, 3109, 3110, 3111, 3112, 3121, 3122, 3139, 3141, 3170
Zero-point energy: 5.233 eV
Entropy at 298.15 K (vibrations below 60 cm^-1 counted as 60): 521.0 J/(mol K)
Rotational constants (GHz): 1.648, 0.375, 0.366

25
C[Si](C)(C)/C=C\OCC(F)(F)F
H -3.2396 2.3786 0.3241
H -0.3257 3.2885 -0.3865
C -3.0308 1.4423 -0.1955
C 2.4571 -2.2325 0.8818
C -0.1867 2.3280 -0.8855
H -1.3416 0.0702 2.2166
H 0.3150 0.5078 1.8002
O 1.3447 -0.6877 -0.5915
F 2.5014 -1.3566 1.8838
H -3.3397 1.5626 -1.2348
C 0.1875 -1.2584 -1.0664
F 3.5342 -3.0204 0.9764
H -1.8183 -1.1455 -1.4054
F 1.3757 -2.9946 1.0577
C -0.9801 -0.6283 -0.9531
H 2.4546 -2.3164 -1.2393
C -0.7265 0.8192 1.7168
Si -1.2199 1.0021 -0.0736
H -3.6553 0.6677 0.2519
H 0.8711 2.0695 -0.8370
H 3.3487 -0.9453 -0.5426
H -0.8428 1.7630 2.2525
C 2.4448 -1.5443 -0.4676
H -0.4564 2.4512 -1.9348
H 0.3288 -2.2207 -1.5482

C#Cc1ccc2ccc(S(C)(=O)=O)nc2c1, C12H9NO2S

Harmonic vibrations (cm^-1): 18, 69, 89, 95, 153, 179, 202, 208, 257, 273, 314, 360, 376, 399, 413, 454, 484, 506, 526, 540, 622, 625, 632, 639, 666, 682, 710, 775, 791, 797, 818, 869, 919, 944, 970, 977, 985, 988, 1000, 1118, 1160, 1166, 1182, 1200, 1216, 1276, 1312, 1349, 1367, 1375, 1406, 1452, 1454, 1464, 1473, 1534, 1598, 1633, 1665, 2168, 3067, 3171, 3185, 3187, 3193, 3210, 3214, 3225, 3460
Zero-point energy: 4.947 eV
Entropy at 298.15 K (vibrations below 60 cm^-1 counted as 60): 489.1 J/(mol K)
Rotational constants (GHz): 1.184, 0.254, 0.219

25
C#Cc1ccc2ccc(S(C)(=O)=O)nc2c1
C -1.8722 3.3601 -0.4837
H -2.5482 2.5202 -0.3665
H -1.3542 3.3264 -1.4374
C 0.0105 -0.4483 0.0424
C 1.3867 -0.6371 0.3213
C -0.2043 -2.7843 -0.5479
S -0.6854 3.3256 0.8166
H -2.2186 -5.6730 -1.6771
H 3.1938 0.3640 0.9599
H 2.0505 2.5915 1.1742
C 1.5260 1.6974 0.8742
H 3.0009 -2.0706 0.3660
C 0.1477 1.7605 0.5795
H -1.8211 -1.3740 -0.5964
C -0.7734 -1.5395 -0.3932
C 2.1395 0.4806 0.7474
O 0.2917 4.3496 0.5840
C -0.9898 -3.8958 -0.9864
H -2.3934 4.3070 -0.3616
C 1.9500 -1.9258 0.1546
N -0.5983 0.7639 0.1823
O -1.3804 3.2727 2.0670
C -1.6404 -4.8432 -1.3543
H 1.6044 -3.9560 -0.3964
C 1.1779 -2.9718 -0.2686

CC(C)(C)N(CN)C(=O)O, C6H14N2O2

Harmonic vibrations (cm^-1): 54, 92, 110, 153, 226, 241, 256, 308, 318, 353, 370, 387, 413, 428, 467, 499, 544, 559, 634, 699, 792, 830, 872, 897, 938, 948, 966, 1033, 1051, 1061, 1121, 1173, 1187, 1245, 1265, 1294, 1316, 1394, 1400, 1405, 1418, 1432, 1459, 1480, 1493, 1503, 1506, 1521, 1523, 1537, 1666, 1781, 3037, 3040, 3044, 3107, 3112, 3119, 3127, 3137, 3154, 3164, 3187, 3515, 3604, 3808
Zero-point energy: 5.751 eV
Entropy at 298.15 K (vibrations below 60 cm^-1 counted as 60): 428.6 J/(mol K)
Rotational constants (GHz): 1.603, 1.278, 0.888

24
CC(C)(C)N(CN)C(=O)O
O 1.5281 -2.3779 0.6209
H -1.3276 -0.5424 2.2107
H 0.0130 0.2664 -2.5776
H 0.1935 1.5385 1.5244
H -1.6549 2.0726 -0.7820
H -0.6701 -2.5638 0.2142
H -2.0690 0.4238 -1.2310
C 0.5030 0.9421 -1.8765
N 0.1825 -0.6952 -0.0538
C 0.6198 1.6722 0.5293
H 0.4467 2.7033 0.2209
C -1.5397 1.0286 -0.4959
H -1.8125 -1.2634 -0.0275
H 0.2970 1.9668 -2.1866
N -1.1215 -1.4832 1.9043
O 2.4715 -0.5389 -0.2457
H 1.6907 1.4992 0.5771
H 1.5742 0.7730 -1.9118
C -0.0453 0.7208 -0.4670
C 1.4600 -1.1313 0.0696
H 2.4705 -2.5762 0.6283
H -0.2986 -1.7973 2.4002
H -2.0146 0.9003 0.4767
C -0.8966 -1.5380 0.4793

CCOc1cncc(C(C)(C)CS(C)(=O)=O)c1, C12H19NO3S

Harmonic vibrations (cm^-1): 22, 58, 60, 77, 113, 114, 133, 184, 209, 224, 231, 236, 252, 258, 264, 279, 308, 330, 335, 350, 374, 422, 442, 468, 477, 493, 532, 541, 616, 643, 696, 716, 731, 778, 838, 849, 884, 896, 908, 920, 950, 961, 970, 976, 983, 997, 1036, 1040, 1088, 1121, 1146, 1154, 1174, 1189, 1194, 1217, 1235, 1268, 1284, 1308, 1314, 1342, 1353, 1359, 1366, 1405, 1408, 1425, 1434, 1441, 1458, 1461, 1468, 1488, 1493, 1494, 1504, 1510, 1512, 1533, 1536, 1620, 1636, 3017, 3038, 3041, 3046, 3055, 3063, 3063, 3104, 3109, 3116, 3128, 3137, 3142, 3154, 3165, 3180, 3184, 3185, 3247
Zero-point energy: 8.201 eV
Entropy at 298.15 K (vibrations below 60 cm^-1 counted as 60): 562.7 J/(mol K)
Rotational constants (GHz): 0.570, 0.307, 0.267

36
CCOc1cncc(C(C)(C)CS(C)(=O)=O)c1
H 1.0955 -2.4408 2.1642
H 2.2960 -0.2464 -2.7140
C -2.5591 0.5874 -1.0517
H -3.4294 -0.0658 -1.0560
C -0.1171 1.0477 -2.4272
C -0.3194 -3.4205 3.4638
H 0.7340 -1.1172 0.3663
H 1.2821 -1.2142 -1.6532
H 0.2369 0.8655 -3.4442
C 1.9601 2.1593 -1.7055
C 0.0636 2.1793 0.5584
H -1.0435 1.2292 3.4729
C 0.4149 -0.1701 0.7674
C 0.0251 -2.4255 2.3856
H 2.8082 2.1533 -1.0216
H -0.0570 -4.4252 3.1375
O -0.3407 -1.1349 2.8684
H 2.7067 -0.3770 -1.0035
C 1.0549 0.9509 -1.4298
O -1.0284 -1.3669 -1.8196
H 0.1202 3.1103 0.0110
H 1.4379 3.1072 -1.5933
S -1.4932 -0.0901 -2.2880
H 0.2272 -3.1965 4.3772
H -0.5203 -2.6356 1.4620
C 0.5278 0.9916 -0.0003
H -0.5701 2.0409 -2.4098
C 1.8784 -0.3083 -1.7088
H 2.3420 2.1080 -2.7254
H -2.8463 1.5946 -1.3400
H -1.3849 -3.3918 3.6805
C -0.5939 1.1568 2.4910
N -0.4883 2.2679 1.7748
C -0.1558 -0.0888 2.0306
H -2.0727 0.5721 -0.0813
O -2.1916 -0.0059 -3.5385